**Computed conformers of CP(C)/C=C\[C@@H]1C[C@H]1c1ccncc1 (isolated molecules, atoms numbered as in the SMILES, hydrogens last, machine-learned potential, ±0.4 kJ/mol)**

| conformer | shape | ΔE (kJ/mol) |
| --- | --- | --- |
| 1 | C1-P2-C4-C5 140°; C4-C5-C6-C7 -152°; C7-C8-C9-C10 -149° | 0.00 |
| 2 | C1-P2-C4-C5 144°; C4-C5-C6-C7 -153°; C7-C8-C9-C10 30° | 0.21 |
| 3 | C1-P2-C4-C5 -178°; C4-C5-C6-C7 -165°; C7-C8-C9-C10 -153° | 1.09 |
| 4 | C1-P2-C4-C5 62°; C4-C5-C6-C7 119°; C7-C8-C9-C10 -154° | 4.41 |
| 5 | C1-P2-C4-C5 134°; C4-C5-C6-C7 -152°; C7-C8-C9-C10 -49° | 6.23 |